Reaction thermochemistry, computed (isolated molecules, 298.15 K, machine-learned potential, ±0.6 kcal/mol)

{"reaction": "COCCC(C)N=[N+]=[N-] + C#C (acetylene) -> COCCC(C)n1ccnn1", "type": "addition of acetylene to the azide", "reaction_enthalpy_kcal_per_mol": -67.3, "delta_g_kcal_per_mol": -54.3}
{"reaction": "COCCC(C)N=[N+]=[N-] + ClCl (chlorine) -> CC(CCOCCl)N=[N+]=[N-] + Cl (hydrogen chloride)", "type": "chlorination of a saturated carbon", "reaction_enthalpy_kcal_per_mol": -32.6, "delta_g_kcal_per_mol": -31.5}
{"reaction": "COCCC(C)SC + C (methane) -> CCCOC + CCSC", "type": "exchange of groups with methane", "reaction_enthalpy_kcal_per_mol": 4.9, "delta_g_kcal_per_mol": 2.5}
{"reaction": "COCCC(C)SC + ClCl (chlorine) -> COCCC(C)SCCl + Cl (hydrogen chloride)", "type": "chlorination of a saturated carbon", "reaction_enthalpy_kcal_per_mol": -27.8, "delta_g_kcal_per_mol": -26.8}
{"reaction": "COCCC(C)[N+](=O)[O-] + 3 [H][H] (hydrogen) -> COCCC(C)N + 2 O (water)", "type": "reduction of the nitro group with hydrogen", "reaction_enthalpy_kcal_per_mol": -101.4, "delta_g_kcal_per_mol": -98.0}
{"reaction": "COCCC(C)[N+](=O)[O-] + C (methane) -> CC (ethane) + COCCC[N+](=O)[O-]", "type": "exchange of groups with methane", "reaction_enthalpy_kcal_per_mol": 6.2, "delta_g_kcal_per_mol": 5.2}
{"reaction": "COOC(C)CCCl + O (water) -> COOC(C)CCO + Cl (hydrogen chloride)", "type": "exchange of chlorine for hydroxyl", "reaction_enthalpy_kcal_per_mol": 6.1, "delta_g_kcal_per_mol": 6.6}
{"reaction": "COOC(C)CCCl -> C=CC(C)OOC + Cl (hydrogen chloride)", "type": "loss of hydrogen chloride", "reaction_enthalpy_kcal_per_mol": 16.3, "delta_g_kcal_per_mol": 5.6}